**Conformers, computed (gas phase, atoms numbered as in the SMILES, hydrogens last, machine-learned potential, ±0.4 kJ/mol)**

Nc1ccc(CCC[C@]23CCCC[C@@H]2CCC3)o1

conformer,shape,ΔE (kJ/mol)
1,H19-N1-C2-C3 17°; C4-C5-C6-C7 -122°; C5-C6-C7-C8 60°; C6-C7-C8-C9 -157°; C7-C8-C9-C10 -55°; C8 on C9 axial; C17 on C9 equatorial; C15 on C14 equatorial,0.00
2,H19-N1-C2-C3 -18°; C4-C5-C6-C7 118°; C5-C6-C7-C8 -60°; C6-C7-C8-C9 -178°; C7-C8-C9-C10 -54°; C8 on C9 axial; C17 on C9 equatorial; C15 on C14 equatorial,1.64
3,H19-N1-C2-C3 20°; C4-C5-C6-C7 -112°; C5-C6-C7-C8 -180°; C6-C7-C8-C9 -173°; C7-C8-C9-C10 -53°; C8 on C9 axial; C17 on C9 equatorial; C15 on C14 equatorial,5.01
4,H19-N1-C2-C3 19°; C4-C5-C6-C7 2°; C5-C6-C7-C8 -176°; C6-C7-C8-C9 -170°; C7-C8-C9-C10 -50°; C8 on C9 axial; C17 on C9 equatorial; C15 on C14 equatorial,5.73

Nc1ccc(CCCc2nc3ccc4c(c3s2)CC4)cc1

conformer,shape,ΔE (kJ/mol)
1,H22-N1-C2-C3 -30°; C4-C5-C6-C7 -126°; C5-C6-C7-C8 57°; C6-C7-C8-C9 -81°; C7-C8-C9-N10 -57°,0.00
2,H22-N1-C2-C3 28°; C4-C5-C6-C7 -81°; C5-C6-C7-C8 -65°; C6-C7-C8-C9 -64°; C7-C8-C9-N10 114°,2.75
3,H22-N1-C2-C3 -27°; C4-C5-C6-C7 -96°; C5-C6-C7-C8 66°; C6-C7-C8-C9 67°; C7-C8-C9-N10 -97°,2.77
4,H22-N1-C2-C3 -28°; C4-C5-C6-C7 -70°; C5-C6-C7-C8 -59°; C6-C7-C8-C9 -63°; C7-C8-C9-N10 -44°,3.19
5,H22-N1-C2-C3 -28°; C4-C5-C6-C7 76°; C5-C6-C7-C8 56°; C6-C7-C8-C9 62°; C7-C8-C9-N10 29°,3.35